# Heats of reaction (calculated, isolated molecules, 298.15 K, from a machine-learned potential, ±0.7 kcal/mol)

reaction: type | ΔH (kcal/mol) | ΔG (kcal/mol)
CSc1cscc1N + O[N+](=O)[O-] → CSc1c(N)csc1[N+](=O)[O-] + O: nitration of the aromatic ring with nitric acid | -23.7 | -22.2
CSc1cscc1N(C)C + ClCl → CSc1csc(Cl)c1N(C)C + Cl: chlorination of the aromatic ring | -22.8 | -22.7
CSc1cscc1NC(C)=O + O[N+](=O)[O-] → CSc1csc([N+](=O)[O-])c1NC(C)=O + O: nitration of the aromatic ring with nitric acid | -22.8 | -20.8
CSc1cscc1O + ClCl → CSc1csc(Cl)c1O + Cl: chlorination of the aromatic ring | -24.4 | -24.1
CSc1cscc1OC(C)=O + ClCl → CSc1c(OC(C)=O)csc1Cl + Cl: chlorination of the aromatic ring | -25.7 | -25.1
CSc1cscc1S(C)(=O)=O + O[N+](=O)[O-] → CSc1csc([N+](=O)[O-])c1S(C)(=O)=O + O: nitration of the aromatic ring with nitric acid | -15.1 | -13.7
CSc1cscc1[N+](=O)[O-] + O[N+](=O)[O-] → CSc1csc([N+](=O)[O-])c1[N+](=O)[O-] + O: nitration of the aromatic ring with nitric acid | -18.3 | -17.4
Cc1ccsc1 + ClCl → Cc1csc(Cl)c1 + Cl: chlorination of the aromatic ring | -25.5 | -25.1
Cc1cscc1-c1ccccc1 + ClCl → Cc1c(-c2ccccc2)csc1Cl + Cl: chlorination of the aromatic ring | -26.4 | -26.0
Cc1cscc1C(=O)O + ClCl → Cc1csc(Cl)c1C(=O)O + Cl: chlorination of the aromatic ring | -21.9 | -21.2
Cc1cscc1CO + ClCl → OCc1cscc1CCl + Cl: chlorination of a saturated carbon | -27.5 | -26.6
Cc1cscc1Cc1ccccc1 + O[N+](=O)[O-] → Cc1csc([N+](=O)[O-])c1Cc1ccccc1 + O: nitration of the aromatic ring with nitric acid | -26.6 | -24.8